## Heats of reaction, computed (isolated molecules, 298.15 K, machine-learned potential, ±0.03 eV)

{"reaction": "CC(N)(O)c1ccc(C(F)(F)F)cc1 → C=C(N)c1ccc(C(F)(F)F)cc1 + water (O)", "type": "loss of water", "delta_h_ev": 0.470}
{"reaction": "CC(N)(O)c1ccc(C(F)(F)F)cc1 + methane (C) → CC(N)O + Cc1ccc(C(F)(F)F)cc1", "type": "exchange of groups with methane", "delta_h_ev": 0.234}
{"reaction": "CC(N)(O)c1ccc(N)cc1 + methane (C) → ethane (CC) + Nc1ccc(C(N)O)cc1", "type": "exchange of groups with methane", "delta_h_ev": 0.330}
{"reaction": "CC(N)(O)c1ccc(N)cc1 + chlorine (ClCl) → CC(N)(O)c1ccc(N)c(Cl)c1 + hydrogen chloride (Cl)", "type": "chlorination of the aromatic ring", "delta_h_ev": -1.270}
{"reaction": "CC(N)(O)c1ccc([N+](=O)[O-])cc1 + nitric acid (O[N+](=O)[O-]) → CC(N)(O)c1ccc([N+](=O)[O-])cc1[N+](=O)[O-] + water (O)", "type": "nitration of the aromatic ring with nitric acid", "delta_h_ev": -1.010}
{"reaction": "CC(N)(O)c1ccc([N+](=O)[O-])cc1 + chlorine (ClCl) → CC(N)(O)c1ccc([N+](=O)[O-])cc1Cl + hydrogen chloride (Cl)", "type": "chlorination of the aromatic ring", "delta_h_ev": -1.110}
{"reaction": "CC(N)(O)c1ccco1 + chlorine (ClCl) → CC(N)(O)c1ccc(Cl)o1 + hydrogen chloride (Cl)", "type": "chlorination of the aromatic ring", "delta_h_ev": -1.151}
{"reaction": "CC(N)(O)c1ccco1 + chlorine (ClCl) → NC(O)(CCl)c1ccco1 + hydrogen chloride (Cl)", "type": "chlorination of a saturated carbon", "delta_h_ev": -1.205}